# Reaction energies (calculated, isolated molecules, 298.15 K, ±4 kJ/mol)

reaction                                                                                     type                                              reaction enthalpy (kJ/mol)
CS(=O)(=O)COc1cccc(C2CC2)c1 + ClCl → CS(=O)(=O)C(Cl)Oc1cccc(C2CC2)c1 + Cl                    chlorination of a saturated carbon                -113
CS(=O)(=O)COc1cccc(C2CC2)c1 + ClCl → CS(=O)(=O)COc1ccc(Cl)c(C2CC2)c1 + Cl                    chlorination of the aromatic ring                 -119
CS(=O)(=O)COc1cccc(C2CC2)c1 + ClCl → CS(=O)(=O)COc1cccc(C2(Cl)CC2)c1 + Cl                    chlorination of a saturated carbon                -114
CS(=O)(=O)COc1cccc(C2CC2)c1 + ClCl → CS(=O)(=O)COc1cc(C2CC2)ccc1Cl + Cl                      chlorination of the aromatic ring                 -116
CS(=O)(=O)COc1cccc(C2CC2)c1 + O[N+](=O)[O-] → CS(=O)(=O)COc1cc(C2CC2)cc([N+](=O)[O-])c1 + O  nitration of the aromatic ring with nitric acid   -127
CS(=O)(=O)COc1cccc(C2CC2)c1 + [H][H] → CCCc1cccc(OCS(C)(=O)=O)c1                             opening of the three-membered ring with hydrogen  -148
CS(=O)(=O)COc1cccc(C2CC2)c1 + [H][H] → CC(C)c1cccc(OCS(C)(=O)=O)c1                           opening of the three-membered ring with hydrogen  -153
CS(=O)(=O)COc1cccc(C2CC2)c1 + O[N+](=O)[O-] → CS(=O)(=O)COc1cc(C2CC2)ccc1[N+](=O)[O-] + O    nitration of the aromatic ring with nitric acid   -111